# Enthalpies of isomers (computed, isolated molecules, 298.15 K)

## C8H15NO (±0.009 eV)

isomer: relative enthalpy (eV)
C=CC/C=C\OCN(C)C: 0.014
C=CC/C=C/OCN(C)C: 0.000

## C12H9F3N4O2S2 (±0.014 eV)

FC(F)(F)Oc1nc(NO/C=C/c2cccc3c2NCS3)ns1: 0.110
FC(F)(F)Oc1nc(NO/C=C\c2cccc3c2NCS3)ns1: 0.000

## C13H19NO3 (±0.012 eV)

c1nc(OC[C@H]2CO[C@H]3CCCCC[C@@H]23)co1: 0.123
c1nc(OC[C@H]2CO[C@@H]3CCCCC[C@@H]23)co1: 0.121
c1nc(OC[C@H]2CO[C@H]3CCCCC[C@H]23)co1: 0.066
c1nc(OC[C@H]2CO[C@@H]3CCCCC[C@H]23)co1: 0.000

## C10H14O4 (±0.03 eV)

C=C[C@H](CC(C)=O)OC(=O)C[C@@H]1CO1: 1.448
C=C[C@H](OC(=O)CC(=O)OC)C1CC1: 0.940
C=C[C@H](OC(=O)CC1CCC1)C(=O)O: 0.478
C=CC[C@H](C=C)OC(=O)CCC(=O)O: 0.106
C=C[C@H](OC(=O)CCC(=O)O)C(=C)C: 0.000

## C17H23N3O2 (±0.014 eV)

CCOc1ccc(C=O)c(/N=N/[C@H]2C[C@H]3CCC[C@H]3CN2)c1: 0.013
CCOc1ccc(C=O)c(/N=N/[C@H]2C[C@@H]3CCC[C@H]3CN2)c1: 0.007
CCOc1ccc(C=O)c(/N=N/[C@H]2C[C@H]3CCC[C@@H]3CN2)c1: 0.000

## C7H12O3S2 (±0.02 eV)

CS[C@H]1C[C@H](OCC=O)OCS1: 1.386
CS[C@H]1CC[C@H](S(C)(=O)=O)C1=O: 0.490
CS(=O)(=O)[C@H]1CCC(=O)[C@H](S)C1: 0.391
CS(=O)(=O)[C@H]1C[C@H](S)CCC1=O: 0.361
COC(=O)CSSCCC(C)=O: 0.000